# Calculated bond dissociation enthalpy by substituent (isolated molecules, 298.15 K, ±0.02 eV)

substituent    molecule                        product                                bond dissociation enthalpy (eV)
4-cyanophenyl  C=C(C)CC(=O)CC(O)c1ccc(C#N)cc1  C=C(C)CC(=O)C[CH]c1ccc(C#N)cc1 + [OH]  3.705
phenyl         C=C(C)CC(=O)CC(O)c1ccccc1       C=C(C)CC(=O)C[CH]c1ccccc1 + [OH]       3.728
cyclopropyl    C=C(C)CC(=O)CC(O)C1CC1          C=C(C)CC(=O)C[CH]C1CC1 + [OH]          4.128
H              C=C(C)CC(=O)CCO                 [CH2]CC(=O)CC(=C)C + [OH]              4.173
hydroxymethyl  C=C(C)CC(=O)CC(O)CO             C=C(C)CC(=O)C[CH]CO + [OH]             4.183
methoxy        C=C(C)CC(=O)CC(O)OC             C=C(C)CC(=O)C[CH]OC + [OH]             4.351

substituent      molecule                product                          bond dissociation enthalpy (eV)
vinyl            C=CCNC(=O)CS            C=C[CH]NC(=O)CS + [H]            3.432
formyl           O=CCNC(=O)CS            O=C[CH]NC(=O)CS + [H]            3.486
acetyl           CC(=O)CNC(=O)CS         CC(=O)[CH]NC(=O)CS + [H]         3.554
ethynyl          C#CCNC(=O)CS            C#C[CH]NC(=O)CS + [H]            3.562
phenyl           O=C(CS)NCc1ccccc1       O=C(CS)N[CH]c1ccccc1 + [H]       3.565
carboxy          O=C(O)CNC(=O)CS         O=C(O)[CH]NC(=O)CS + [H]         3.641
methoxycarbonyl  COC(=O)CNC(=O)CS        COC(=O)[CH]NC(=O)CS + [H]        3.667
cyano            N#CCNC(=O)CS            N#C[CH]NC(=O)CS + [H]            3.678
4-cyanophenyl    N#Cc1ccc(CNC(=O)CS)cc1  N#Cc1ccc([CH]NC(=O)CS)cc1 + [H]  3.692
carbamoyl        NC(=O)CNC(=O)CS         NC(=O)[CH]NC(=O)CS + [H]         3.761
silyl            O=C(CS)NC[SiH3]         O=C(CS)N[CH][SiH3] + [H]         3.821
nitro            O=C(CS)NC[N+](=O)[O-]   O=C(CS)N[CH][N+](=O)[O-] + [H]   3.864
methylthio       CSCNC(=O)CS             CS[CH]NC(=O)CS + [H]             3.960
aminomethyl      NCCNC(=O)CS             NC[CH]NC(=O)CS + [H]             3.965
cyclopropyl      O=C(CS)NCC1CC1          O=C(CS)N[CH]C1CC1 + [H]          3.993
hydroxy          O=C(CS)NCO              O=C(CS)N[CH]O + [H]              4.011
acetamido        CC(=O)NCNC(=O)CS        CC(=O)N[CH]NC(=O)CS + [H]        4.022
methyl           CCNC(=O)CS              C[CH]NC(=O)CS + [H]              4.024
mercapto         O=C(CS)NCS              O=C(CS)N[CH]S + [H]              4.025
ethyl            CCCNC(=O)CS             CC[CH]NC(=O)CS + [H]             4.044
H                CNC(=O)CS               [CH2]NC(=O)CS + [H]              4.058
hydroxymethyl    O=C(CS)NCCO             O=C(CS)N[CH]CO + [H]             4.068
isopropyl        CC(C)CNC(=O)CS          CC(C)[CH]NC(=O)CS + [H]          4.070
methylsulfonyl   CS(=O)(=O)CNC(=O)CS     CS(=O)(=O)[CH]NC(=O)CS + [H]     4.070
benzyl           O=C(CS)NCCc1ccccc1      O=C(CS)N[CH]Cc1ccccc1 + [H]      4.072
methoxy          COCNC(=O)CS             CO[CH]NC(=O)CS + [H]             4.097
tert-butyl       CC(C)(C)CNC(=O)CS       CC(C)(C)[CH]NC(=O)CS + [H]       4.099
chloro           O=C(CS)NCCl             O=C(CS)N[CH]Cl + [H]             4.100
trifluoromethyl  O=C(CS)NCC(F)(F)F       O=C(CS)N[CH]C(F)(F)F + [H]       4.114
dimethylamino    CN(C)CNC(=O)CS          CN(C)[CH]NC(=O)CS + [H]          4.117
amino            NCNC(=O)CS              N[CH]NC(=O)CS + [H]              4.121
bromo            O=C(CS)NCBr             O=C(CS)N[CH]Br + [H]             4.154
2-hydroxyethyl   O=C(CS)NCCCO            O=C(CS)N[CH]CCO + [H]            4.206
acetoxy          CC(=O)OCNC(=O)CS        CC(=O)O[CH]NC(=O)CS + [H]        4.257
fluoro           O=C(CS)NCF              O=C(CS)N[CH]F + [H]              4.284

substituent      molecule                          product                                   bond dissociation enthalpy (eV)
aminomethyl      C=Cc1cccc(C(=O)NCCN)c1            C=Cc1c[c]cc(C(=O)NCCN)c1 + [H]            4.885
isopropyl        C=Cc1cccc(C(=O)NCC(C)C)c1         C=Cc1c[c]cc(C(=O)NCC(C)C)c1 + [H]         4.887
ethyl            C=Cc1cccc(C(=O)NCCC)c1            C=Cc1c[c]cc(C(=O)NCCC)c1 + [H]            4.888
tert-butyl       C=Cc1cccc(C(=O)NCC(C)(C)C)c1      C=Cc1c[c]cc(C(=O)NCC(C)(C)C)c1 + [H]      4.888
cyclopropyl      C=Cc1cccc(C(=O)NCC2CC2)c1         C=Cc1c[c]cc(C(=O)NCC2CC2)c1 + [H]         4.889
acetamido        C=Cc1cccc(C(=O)NCNC(C)=O)c1       C=Cc1c[c]cc(C(=O)NCNC(C)=O)c1 + [H]       4.890
phenyl           C=Cc1cccc(C(=O)NCc2ccccc2)c1      C=Cc1c[c]cc(C(=O)NCc2ccccc2)c1 + [H]      4.890
methyl           C=Cc1cccc(C(=O)NCC)c1             C=Cc1c[c]cc(C(=O)NCC)c1 + [H]             4.890
amino            C=Cc1cccc(C(=O)NCN)c1             C=Cc1c[c]cc(C(=O)NCN)c1 + [H]             4.890
H                C=Cc1cccc(C(=O)NC)c1              C=Cc1c[c]cc(C(=O)NC)c1 + [H]              4.891
vinyl            C=CCNC(=O)c1cccc(C=C)c1           C=CCNC(=O)c1c[c]cc(C=C)c1 + [H]           4.891
dimethylamino    C=Cc1cccc(C(=O)NCN(C)C)c1         C=Cc1c[c]cc(C(=O)NCN(C)C)c1 + [H]         4.892
methoxy          C=Cc1cccc(C(=O)NCOC)c1            C=Cc1c[c]cc(C(=O)NCOC)c1 + [H]            4.894
acetyl           C=Cc1cccc(C(=O)NCC(C)=O)c1        C=Cc1c[c]cc(C(=O)NCC(C)=O)c1 + [H]        4.894
formyl           C=Cc1cccc(C(=O)NCC=O)c1           C=Cc1c[c]cc(C(=O)NCC=O)c1 + [H]           4.894
ethynyl          C#CCNC(=O)c1cccc(C=C)c1           C#CCNC(=O)c1c[c]cc(C=C)c1 + [H]           4.895
methylthio       C=Cc1cccc(C(=O)NCSC)c1            C=Cc1c[c]cc(C(=O)NCSC)c1 + [H]            4.895
methoxycarbonyl  C=Cc1cccc(C(=O)NCC(=O)OC)c1       C=Cc1c[c]cc(C(=O)NCC(=O)OC)c1 + [H]       4.895
acetoxy          C=Cc1cccc(C(=O)NCOC(C)=O)c1       C=Cc1c[c]cc(C(=O)NCOC(C)=O)c1 + [H]       4.896
mercapto         C=Cc1cccc(C(=O)NCS)c1             C=Cc1c[c]cc(C(=O)NCS)c1 + [H]             4.896
carboxy          C=Cc1cccc(C(=O)NCC(=O)O)c1        C=Cc1c[c]cc(C(=O)NCC(=O)O)c1 + [H]        4.897
hydroxymethyl    C=Cc1cccc(C(=O)NCCO)c1            C=Cc1c[c]cc(C(=O)NCCO)c1 + [H]            4.897
hydroxy          C=Cc1cccc(C(=O)NCO)c1             C=Cc1c[c]cc(C(=O)NCO)c1 + [H]             4.897
fluoro           C=Cc1cccc(C(=O)NCF)c1             C=Cc1c[c]cc(C(=O)NCF)c1 + [H]             4.898
carbamoyl        C=Cc1cccc(C(=O)NCC(N)=O)c1        C=Cc1c[c]cc(C(=O)NCC(N)=O)c1 + [H]        4.898
bromo            C=Cc1cccc(C(=O)NCBr)c1            C=Cc1c[c]cc(C(=O)NCBr)c1 + [H]            4.898
trifluoromethyl  C=Cc1cccc(C(=O)NCC(F)(F)F)c1      C=Cc1c[c]cc(C(=O)NCC(F)(F)F)c1 + [H]      4.900
chloro           C=Cc1cccc(C(=O)NCCl)c1            C=Cc1c[c]cc(C(=O)NCCl)c1 + [H]            4.901
nitro            C=Cc1cccc(C(=O)NC[N+](=O)[O-])c1  C=Cc1c[c]cc(C(=O)NC[N+](=O)[O-])c1 + [H]  4.904
cyano            C=Cc1cccc(C(=O)NCC#N)c1           C=Cc1c[c]cc(C(=O)NCC#N)c1 + [H]           4.904
methylsulfonyl   C=Cc1cccc(C(=O)NCS(C)(=O)=O)c1    C=Cc1c[c]cc(C(=O)NCS(C)(=O)=O)c1 + [H]    4.908